## Calculated reaction thermochemistry (isolated molecules, 298.15 K, from a machine-learned potential, ±0.03 eV)

| reaction | ΔH (eV) |
| --- | --- |
| CCc1ccnc(C=O)n1 + CN → CCc1ccnc(C=NC)n1 + O | -0.282 |
| CCc1ccnc(C=O)n1 + O[N+](=O)[O-] → CCc1nc(C=O)ncc1[N+](=O)[O-] + O | -1.029 |
| CCc1ccnc(C=O)n1 + ClCl → CC(Cl)c1ccnc(C=O)n1 + Cl | -1.274 |
| CCc1ccnc(C=O)n1 + [H][H] → CCc1ccnc(CO)n1 | -0.984 |
| CCc1ccnc(CC)n1 + C → CC + CCc1ccnc(C)n1 | 0.112 |
| CCc1ccnc(CC)n1 + O[N+](=O)[O-] → CCc1cc([N+](=O)[O-])nc(CC)n1 + O | -1.208 |
| CCc1ccnc(CC)n1 + ClCl → CCc1ccnc(C(C)Cl)n1 + Cl | -1.260 |
| CCc1ccnc(CO)n1 + ClCl → OCc1nccc(CCCl)n1 + Cl | -1.238 |
| CCc1ccnc(CO)n1 + O[N+](=O)[O-] → CCc1nc(CO)ncc1[N+](=O)[O-] + O | -1.062 |
| CCc1ccnc(CO)n1 → CCc1ccnc(C=O)n1 + [H][H] | 0.984 |
| CCc1ccnc(CO)n1 + O[N+](=O)[O-] → CCc1cc([N+](=O)[O-])nc(CO)n1 + O | -1.154 |
| CCc1ccnc(F)n1 + ClCl → CCc1cc(Cl)nc(F)n1 + Cl | -1.306 |
| CCc1ccnc(F)n1 + ClCl → CCc1nc(F)ncc1Cl + Cl | -1.166 |
| CCc1ccnc(F)n1 + ClCl → CC(Cl)c1ccnc(F)n1 + Cl | -1.249 |
| CCc1ccnc(NC(C)=O)n1 + ClCl → CCc1nc(NC(C)=O)ncc1Cl + Cl | -1.184 |
| CCc1ccnc(NC(C)=O)n1 + O[N+](=O)[O-] → CCc1cc([N+](=O)[O-])nc(NC(C)=O)n1 + O | -1.190 |
| CCc1ccnc(NC(C)=O)n1 + O[N+](=O)[O-] → CCc1nc(NC(C)=O)ncc1[N+](=O)[O-] + O | -1.097 |
| CCc1ccnc(NC(C)=O)n1 + O → CC(=O)O + CCc1ccnc(N)n1 | -0.107 |
| CCc1ccnc(O)n1 + ClCl → CC(Cl)c1ccnc(O)n1 + Cl | -1.267 |
| CCc1ccnc(O)n1 + O[N+](=O)[O-] → CCc1cc([N+](=O)[O-])nc(O)n1 + O | -1.162 |
| CCc1ccnc(O)n1 + O[N+](=O)[O-] → CCc1nc(O)ncc1[N+](=O)[O-] + O | -1.097 |